**Calculated bonds broken and formed (isolated molecules, 298.15 K, bond dissociation enthalpies in kcal/mol, ±0.5 kcal/mol)**

CCCSCC1CC1 + BrBr -> CCCSCBr + BrC1CC1; broken C-C in CCCSCC1CC1 91.0, Br-Br in BrBr 46.0; formed C-Br in CCCSCBr 62.6, C-Br in BrC1CC1 77.5; ΔH 137.0 - 140.1 = -3.1 kcal/mol

CCCSCC1CO1 + [H][H] -> CC1CO1 + CCCS; broken C-S in CCCSCC1CO1 71.8, H-H in [H][H] 104.1; formed C-H in CC1CO1 99.7, S-H in CCCS 86.9; ΔH 175.9 - 186.6 = -10.7 kcal/mol

CCCSCCO + OO -> O + OCCCSCCO; broken H-C in CCCSCCO 101.4, O-O in OO 50.1; formed H-O in O 118.6, C-O in OCCCSCCO 95.4; ΔH 151.5 - 214.0 = -62.5 kcal/mol

CCCSCN(C)C + BrBr -> CC(Br)CSCN(C)C + Br; broken C-H in CCCSCN(C)C 97.0, Br-Br in BrBr 46.0; formed C-Br in CC(Br)CSCN(C)C 69.6, H-Br in Br 87.2; ΔH 143.0 - 156.8 = -13.8 kcal/mol

CCCSCO + C -> CSCO + CCC; broken S-C in CCCSCO 74.4, C-H in C 104.7; formed S-C in CSCO 74.3, C-H in CCC 101.4; ΔH 179.1 - 175.7 = 3.4 kcal/mol